## Vibrations, calculated (isolated molecules, harmonic)

### CC(=O)O[C@H]1C[C@H](N)OC1=O, C6H9NO4

Vibrational wavenumbers, cm⁻¹: 58, 77, 102, 109, 136, 172, 288, 304, 358, 375, 453, 490, 544, 603, 615, 663, 664, 743, 808, 832, 896, 918, 964, 1014, 1031, 1060, 1074, 1116, 1175, 1210, 1231, 1272, 1290, 1309, 1350, 1382, 1401, 1418, 1456, 1481, 1487, 1488, 1676, 1800, 1848, 3069, 3076, 3125, 3134, 3146, 3149, 3185, 3523, 3617
Zero-point energy: 99.7 kcal/mol
Entropy at 298.15 K (vibrations below 60 cm^-1 counted as 60): 426.2 J/(mol K)
Rotational constants (GHz): 2.021, 0.839, 0.737

### CP(C)CC(=N)OC[C@H]1CO1, C7H14NO2P

Vibrational wavenumbers, cm⁻¹: 20, 38, 63, 96, 128, 148, 198, 203, 226, 249, 259, 298, 315, 358, 446, 500, 560, 665, 693, 727, 768, 774, 802, 836, 860, 881, 913, 924, 947, 960, 970, 999, 1051, 1105, 1125, 1163, 1165, 1168, 1189, 1229, 1277, 1288, 1320, 1336, 1355, 1410, 1455, 1461, 1468, 1477, 1479, 1482, 1498, 1538, 1691, 3025, 3036, 3055, 3064, 3108, 3114, 3115, 3120, 3122, 3123, 3132, 3151, 3210, 3523
Zero-point energy: 130.7 kcal/mol
Entropy at 298.15 K (vibrations below 60 cm^-1 counted as 60): 476.8 J/(mol K)
Rotational constants (GHz): 1.667, 0.512, 0.449